# Reaction enthalpies from bond strengths (computed, isolated molecules, 298.15 K, bond dissociation enthalpies in kcal/mol, machine-learned potential, ±0.5 kcal/mol)

CC(=O)CC=COC(C)=O + hydrogen peroxide (OO) -> water (O) + CC(=O)OC=CC(O)C(C)=O: ΔH -65.5 kcal/mol
  broken: H-C in CC(=O)CC=COC(C)=O 79.2, O-O in hydrogen peroxide (OO) 50.1
  formed: H-O in water (O) 118.6, C-O in CC(=O)OC=CC(O)C(C)=O 76.2

CC(=O)CC=CS + methane (C) -> CCC=CS + acetaldehyde (CC=O): ΔH 10.0 kcal/mol
  broken: C-C in CC(=O)CC=CS 66.8, C-H in methane (C) 104.7
  formed: C-C in CCC=CS 72.4, C-H in acetaldehyde (CC=O) 89.1